## Electron affinities of radicals, computed (isolated molecules, 298.15 K, from a machine-learned potential, ±0.5 kcal/mol)

{"radical": "O=C[CH]CCc1ccncc1", "anion": "O=C[CH-]CCc1ccncc1", "electron_affinity_kcal_per_mol": 49.2}
{"radical": "[C]#CCC(=O)N(C)CBr", "anion": "[C-]#CCC(=O)N(C)CBr", "electron_affinity_kcal_per_mol": 81.1}